**Calculated reaction thermochemistry (isolated molecules, 298.15 K, from a machine-learned potential, ±0.6 kcal/mol)**

reaction	type	reaction enthalpy (kcal/mol)	ΔG (kcal/mol)
C=Cc1cocn1 + [H][H] -> CCc1cocn1	hydrogenation of the C=C bond	-28.1	-19.8
C=Cc1cocn1 + O[N+](=O)[O-] -> C=Cc1coc([N+](=O)[O-])n1 + O	nitration of the aromatic ring with nitric acid	-19.2	-18.0
C=Cc1cocn1 + O -> CC(O)c1cocn1	addition of water to the C=C bond	-9.6	1.3
C=Cc1cocn1 + O[N+](=O)[O-] -> C=Cc1ncoc1[N+](=O)[O-] + O	nitration of the aromatic ring with nitric acid	-23.3	-22.0
C=Cc1nc(CC)co1 + BrBr -> CCc1coc(C(Br)CBr)n1	addition of bromine to the C=C bond	-24.4	-13.0
C=Cc1nc(CC)co1 + O -> CCc1coc(CCO)n1	addition of water to the C=C bond	-9.6	1.8
C=Cc1nc(CC)co1 + O[N+](=O)[O-] -> C=Cc1nc(CC)c([N+](=O)[O-])o1 + O	nitration of the aromatic ring with nitric acid	-24.7	-23.3
C=Cc1nc(CC)co1 + C -> C=C + CCc1coc(C)n1	exchange of groups with methane	6.2	4.8
C=Cc1nc(CN)co1 + O -> NCc1coc(CCO)n1	addition of water to the C=C bond	-8.7	2.7
C=Cc1nc(CN)co1 + Br -> NCc1coc(CCBr)n1	addition of hydrogen bromide to the C=C bond	-14.4	-3.6
C=Cc1nc(CN)co1 + Cl -> CC(Cl)c1nc(CN)co1	addition of hydrogen chloride to the C=C bond	-12.1	-1.5
C=Cc1nc(CN)co1 + ClCl -> C=Cc1nc(C(N)Cl)co1 + Cl	chlorination of a saturated carbon	-33.4	-32.7
C=Cc1nc(Cl)co1 + O -> CC(O)c1nc(Cl)co1	addition of water to the C=C bond	-9.1	1.8
C=Cc1nc(Cl)co1 + Cl -> CC(Cl)c1nc(Cl)co1	addition of hydrogen chloride to the C=C bond	-12.0	-1.4
C=Cc1nc(Cl)co1 + BrBr -> Clc1coc(C(Br)CBr)n1	addition of bromine to the C=C bond	-23.6	-12.4
C=Cc1nc(Cl)co1 + Cl -> ClCCc1nc(Cl)co1	addition of hydrogen chloride to the C=C bond	-12.3	-2.4
C=Cc1nc(F)co1 + BrBr -> Fc1coc(C(Br)CBr)n1	addition of bromine to the C=C bond	-23.5	-12.5
C=Cc1nc(F)co1 + Cl -> CC(Cl)c1nc(F)co1	addition of hydrogen chloride to the C=C bond	-11.9	-1.4
C=Cc1nc(F)co1 + C -> C=C + Cc1nc(F)co1	exchange of groups with methane	6.0	4.5
C=Cc1nc(F)co1 + Cl -> Fc1coc(CCCl)n1	addition of hydrogen chloride to the C=C bond	-12.2	-2.2
C=Cc1nc(OC)co1 + O -> COc1coc(C(C)O)n1	addition of water to the C=C bond	-9.1	2.4
C=Cc1nc(OC)co1 + Br -> COc1coc(CCBr)n1	addition of hydrogen bromide to the C=C bond	-14.1	-4.1
C=Cc1nc(OC)co1 + Cl -> COc1coc(CCCl)n1	addition of hydrogen chloride to the C=C bond	-12.1	-1.7
C=Cc1nc(OC)co1 + ClCl -> C=Cc1nc(OC)c(Cl)o1 + Cl	chlorination of the aromatic ring	-24.9	-24.6